Calculated positions (Å), relaxed molecules. Atoms in the order of the SMILES, hydrogens last

**O=C(O)[C@H](CO)B(O)O**

Double bond: O1=C2

atom	x (Å)	y (Å)	z (Å)
O1	0.076	2.009	-1.719
C2	0.364	1.030	-1.091
O3	1.233	0.098	-1.587
C4	-0.143	0.648	0.269
C5	0.963	0.083	1.168
O6	1.340	-1.251	0.839
B7	-1.400	-0.342	0.132
O8	-1.315	-1.663	0.409
O9	-2.576	0.206	-0.262
H10	1.500	0.419	-2.457
H11	-0.518	1.574	0.705
H12	1.842	0.730	1.153
H13	0.597	0.039	2.192
H14	1.711	-1.222	-0.048
H15	-0.404	-1.903	0.632
H16	-3.269	-0.455	-0.334

**C=C(/C=C/B(O)O)c1ccc(C)cc1**

Double bonds: C1=C2, C3=C4
Aromatic bonds: C8:C9, C8:C14, C9:C10, C10:C11, C11:C13, C13:C14

atom	x (Å)	y (Å)	z (Å)
C1	-1.538	-0.624	2.512
C2	-0.701	-0.686	1.461
C3	0.078	-1.906	1.237
C4	0.822	-2.193	0.154
B5	1.578	-3.539	0.011
O6	1.493	-4.452	1.028
O7	2.295	-3.747	-1.137
C8	-0.584	0.460	0.529
C9	0.659	1.022	0.224
C10	0.752	2.124	-0.615
C11	-0.388	2.696	-1.182
C12	-0.282	3.907	-2.066
C13	-1.623	2.129	-0.886
C14	-1.722	1.028	-0.042
H15	-2.124	0.261	2.712
H16	-1.640	-1.464	3.186
H17	0.007	-2.647	2.029
H18	0.883	-1.465	-0.647
H19	1.979	-5.265	0.888
H20	2.744	-4.591	-1.190
H21	1.555	0.596	0.654
H22	1.724	2.546	-0.833
H23	0.615	3.867	-2.682
H24	-0.230	4.819	-1.470
H25	-1.145	3.989	-2.723
H26	-2.520	2.546	-1.325
H27	-2.690	0.592	0.168

**Nc1ccc(CC(=O)C[C@H](O)C=O)cc1**

Double bonds: C7=O8, C12=O13
Aromatic bonds: C2:C3, C2:C15, C3:C4, C4:C5, C5:C14, C14:C15

atom	x (Å)	y (Å)	z (Å)
N1	1.591	2.065	-3.878
C2	0.807	1.336	-2.983
C3	-0.154	1.970	-2.196
C4	-0.890	1.248	-1.265
C5	-0.692	-0.119	-1.091
C6	-1.453	-0.906	-0.056
C7	-0.575	-1.288	1.113
O8	-0.481	-2.441	1.490
C9	0.200	-0.179	1.791
C10	0.484	-0.504	3.249
O11	1.326	-1.623	3.424
C12	-0.808	-0.698	4.023
O13	-1.888	-0.329	3.629
C14	0.270	-0.747	-1.883
C15	1.011	-0.037	-2.814
H16	1.969	1.525	-4.637
H17	1.166	2.915	-4.206
H18	-0.326	3.032	-2.313
H19	-1.633	1.759	-0.668
H20	-1.874	-1.822	-0.468
H21	-2.268	-0.301	0.347
H22	-0.351	0.757	1.707
H23	1.144	-0.049	1.258
H24	1.001	0.339	3.713
H25	0.922	-2.330	2.905
H26	-0.689	-1.215	4.990
H27	0.442	-1.811	-1.770
H28	1.753	-0.544	-3.416

**CN(C[N+](=O)[O-])N=O**

Double bonds: N4=O5, N7=O8

atom	x (Å)	y (Å)	z (Å)
C1	0.523	-0.813	1.168
N2	-0.251	-0.620	-0.044
C3	-0.883	0.594	-0.369
N4	0.110	1.693	-0.734
O5	1.285	1.397	-0.829
O6	-0.380	2.795	-0.903
N7	-0.137	-1.486	-1.071
O8	0.557	-2.449	-0.826
H9	1.587	-0.767	0.944
H10	0.293	-1.787	1.592
H11	0.256	-0.027	1.867
H12	-1.504	0.462	-1.249
H13	-1.458	1.005	0.455